Relaxed molecules: computed positions (Å); atoms in no particular order

24
C6H14ClO2P
H -2.011 -1.850 1.574
C 1.551 2.878 -0.586
H -3.100 -1.796 0.171
H -2.544 -0.293 0.921
O -0.469 1.494 1.249
C -2.258 -1.309 0.658
H -1.190 -3.615 -0.989
P -0.830 -1.272 -0.488
H 1.513 1.093 1.328
H 0.349 -1.029 1.634
C 0.668 0.869 0.676
C 0.510 -0.650 0.622
H 0.523 -3.202 -1.071
H 1.447 -1.079 0.256
C 0.949 1.492 -0.699
C -0.394 -3.050 -0.503
H -0.256 -3.434 0.509
Cl 3.228 2.786 0.012
H 1.632 0.850 -1.261
H 1.577 3.351 -1.561
H -1.010 1.787 0.504
H 0.987 3.489 0.112
H -0.606 0.808 -1.653
O -0.267 1.684 -1.413

Bonds of each atom but hydrogen, with their lengths:
C2: C15 1.515, Cl18 1.783, H20 1.084, H22 1.086
O5: C11 1.418, H21 0.966
C6: H1 1.092, H3 1.088, H4 1.088, P8 1.831
P8: C6 1.831, C12 1.848, C16 1.831
C11: O5 1.418, H9 1.091, C12 1.528, C15 1.535
C12: P8 1.848, H10 1.093, C11 1.528, H14 1.094
C15: C2 1.515, C11 1.535, H19 1.093, O24 1.423
C16: H7 1.090, P8 1.831, H13 1.089, H17 1.091
Cl18: C2 1.783
O24: C15 1.423, H23 0.969

C11 [C@H]: H9, O5, C15 anticlockwise seen from C12
C15 [C@@H]: H19, O24, C2 clockwise seen from C11

SMILES: CP(C)C[C@H](O)[C@@H](O)CCl

Atoms in the order of the SMILES: C6, P8, C16, C12, C11, O5, C15, O24, C2, Cl18

19
C8H9ClO
H -2.231 3.059 -0.677
H -1.578 -0.767 1.145
C 0.299 0.858 -1.152
C -0.465 2.009 -1.298
H 2.404 -0.215 0.803
Cl 2.841 -2.469 1.315
H 1.242 -0.877 1.982
H -2.941 1.286 0.895
H 0.552 -3.183 0.499
C -1.632 2.168 -0.559
C -1.265 0.019 0.473
H 1.340 -1.546 -0.988
C -0.095 -0.142 -0.265
O -0.034 -2.460 0.258
C 0.778 -1.353 -0.067
H -0.156 2.776 -1.995
C -2.031 1.170 0.324
C 1.768 -1.060 1.049
H 1.201 0.729 -1.737

Bonds of each atom but hydrogen, with their lengths:
C3: C4 1.389, C13 1.394, H19 1.083
C4: C3 1.389, C10 1.390, H16 1.081
Cl6: C18 1.791
C10: H1 1.080, C4 1.390, C17 1.391
C11: H2 1.080, C13 1.393, C17 1.391
C13: C3 1.394, C11 1.393, C15 1.506
O14: H9 0.961, C15 1.411
C15: H12 1.096, C13 1.506, O14 1.411, C18 1.520
C17: H8 1.081, C10 1.391, C11 1.391
C18: H5 1.086, Cl6 1.791, H7 1.087, C15 1.520

Aromatic bonds: C3:C4, C3:C13, C4:C10, C10:C17, C11:C13, C11:C17

C15 [C@H]: H12, C18, C13 anticlockwise seen from O14

SMILES: O[C@H](CCl)c1ccccc1

Atoms in the order of the SMILES: O14, C15, C18, Cl6, C13, C3, C4, C10, C17, C11